Computed heats of reaction (isolated molecules, 298.15 K, ±0.6 kcal/mol)

{"reaction": "CC(C)Oc1ncns1 + C (methane) -> CC (ethane) + CCOc1ncns1", "type": "exchange of groups with methane", "heat_of_reaction_kcal_per_mol": 6.7, "delta_g_kcal_per_mol": 5.6}
{"reaction": "CC(C)Oc1ncns1 + ClCl (chlorine) -> CC(C)(Cl)Oc1ncns1 + Cl (hydrogen chloride)", "type": "chlorination of a saturated carbon", "heat_of_reaction_kcal_per_mol": -28.3, "delta_g_kcal_per_mol": -27.1}
{"reaction": "FC(F)c1cccc(C=COc2ccccc2)c1 + O (water) -> OC(Cc1cccc(C(F)F)c1)Oc1ccccc1", "type": "addition of water to the C=C bond", "heat_of_reaction_kcal_per_mol": -14.1, "delta_g_kcal_per_mol": -2.3}
{"reaction": "FC(F)c1cccc(C=COc2ccccc2)c1 + BrBr (bromine) -> FC(F)c1cccc(C(Br)C(Br)Oc2ccccc2)c1", "type": "addition of bromine to the C=C bond", "heat_of_reaction_kcal_per_mol": -24.5, "delta_g_kcal_per_mol": -12.3}
{"reaction": "Fc1ccoc1 + O[N+](=O)[O-] (nitric acid) -> O=[N+]([O-])c1cc(F)co1 + O (water)", "type": "nitration of the aromatic ring with nitric acid", "heat_of_reaction_kcal_per_mol": -24.1, "delta_g_kcal_per_mol": -22.9}
{"reaction": "Fc1ccoc1 + ClCl (chlorine) -> Fc1coc(Cl)c1 + Cl (hydrogen chloride)", "type": "chlorination of the aromatic ring", "heat_of_reaction_kcal_per_mol": -26.1, "delta_g_kcal_per_mol": -25.7}
{"reaction": "COP(=O)(CC(N)=O)OC + C (methane) -> CC(N)=O (acetamide) + COP(C)(=O)OC", "type": "exchange of groups with methane", "heat_of_reaction_kcal_per_mol": 3.6, "delta_g_kcal_per_mol": -0.4}
{"reaction": "COP(=O)(CC(N)=O)OC + ClCl (chlorine) -> COP(=O)(OC)C(Cl)C(N)=O + Cl (hydrogen chloride)", "type": "chlorination of a saturated carbon", "heat_of_reaction_kcal_per_mol": -22.0, "delta_g_kcal_per_mol": -21.4}